**Tautomers (computed, isolated molecules, 298.15 K, ±0.4 kcal/mol)**

{"tautomer_a": "O=C(O)C1CC(C(F)(F)F)C(=O)O1", "tautomer_b": "OC(O)=C1CC(C(F)(F)F)=C(O)O1", "delta_h_a_to_b_kcal_per_mol": 43.3, "delta_g_a_to_b_kcal_per_mol": 42.0}
{"tautomer_a": "O=C(O)C1CC(C(F)(F)F)C(=O)O1", "tautomer_b": "O=C1OC(=C(O)O)CC1C(F)(F)F", "delta_h_a_to_b_kcal_per_mol": 23.8, "delta_g_a_to_b_kcal_per_mol": 22.8}
{"tautomer_a": "O=C(O)C1CC(C(F)(F)F)C(=O)O1", "tautomer_b": "O=C(O)C1CC(C(F)(F)F)=C(O)O1", "delta_h_a_to_b_kcal_per_mol": 20.3, "delta_g_a_to_b_kcal_per_mol": 20.5}
{"tautomer_a": "CSc1cocc1OC(C)=O", "tautomer_b": "C=C(O)Oc1cocc1SC", "delta_h_a_to_b_kcal_per_mol": 26.4, "delta_g_a_to_b_kcal_per_mol": 26.6}
{"tautomer_a": "NC(C(=O)O)C1CCC1", "tautomer_b": "NC(=C1CCC1)C(O)O", "delta_h_a_to_b_kcal_per_mol": 22.4, "delta_g_a_to_b_kcal_per_mol": 21.6}
{"tautomer_a": "NC(C(=O)O)C1CCC1", "tautomer_b": "NC(=C(O)O)C1CCC1", "delta_h_a_to_b_kcal_per_mol": 22.1, "delta_g_a_to_b_kcal_per_mol": 21.9}
{"tautomer_a": "NC(C(=O)O)C1CCC1", "tautomer_b": "N=C(C(O)O)C1CCC1", "delta_h_a_to_b_kcal_per_mol": 18.5, "delta_g_a_to_b_kcal_per_mol": 18.1}
{"tautomer_a": "COC(=O)CC(=O)CCN", "tautomer_b": "COC(=O)C=C(O)CCN", "delta_h_a_to_b_kcal_per_mol": -0.9, "delta_g_a_to_b_kcal_per_mol": -0.3}
{"tautomer_a": "COC(=O)CC(=O)CCN", "tautomer_b": "COC(O)=CC(O)=CCN", "delta_h_a_to_b_kcal_per_mol": 23.4, "delta_g_a_to_b_kcal_per_mol": 24.9}
{"tautomer_a": "COC(=O)CC(=O)CCN", "tautomer_b": "COC(O)=CC(=O)CCN", "delta_h_a_to_b_kcal_per_mol": 5.7, "delta_g_a_to_b_kcal_per_mol": 6.8}
{"tautomer_a": "COC(=O)CC(=O)CCN", "tautomer_b": "COC(=O)CC(O)=CCN", "delta_h_a_to_b_kcal_per_mol": 6.5, "delta_g_a_to_b_kcal_per_mol": 7.1}
{"tautomer_a": "C#CCNC(=O)CO", "tautomer_b": "C#CCNC(O)C=O", "delta_h_a_to_b_kcal_per_mol": 18.3, "delta_g_a_to_b_kcal_per_mol": 19.0}
{"tautomer_a": "C#CCNC(=O)CO", "tautomer_b": "C#CCN=C(O)CO", "delta_h_a_to_b_kcal_per_mol": 12.7, "delta_g_a_to_b_kcal_per_mol": 13.7}
{"tautomer_a": "C#CCNC(=O)CO", "tautomer_b": "C#CCNC(O)=CO", "delta_h_a_to_b_kcal_per_mol": 25.1, "delta_g_a_to_b_kcal_per_mol": 25.7}
{"tautomer_a": "Nc1ccnc(Cl)n1", "tautomer_b": "N=c1ccnc(Cl)[nH]1", "delta_h_a_to_b_kcal_per_mol": 13.5, "delta_g_a_to_b_kcal_per_mol": 13.6}
{"tautomer_a": "Nc1ccnc(Cl)n1", "tautomer_b": "N=c1cc[nH]c(Cl)n1", "delta_h_a_to_b_kcal_per_mol": 17.3, "delta_g_a_to_b_kcal_per_mol": 17.1}